Computed bonds broken and formed (gas phase, 298.15 K, bond dissociation enthalpies in kJ/mol, ±2 kJ/mol)

NC1CC(CO)C(=O)O1 + hydrogen peroxide, OO -> O=C1OC(O)CC1CO + hydroxylamine, NO
Broken: C-N in NC1CC(CO)C(=O)O1 386.6, O-O in hydrogen peroxide, OO 209.5
Formed: C-O in O=C1OC(O)CC1CO 423.4, N-O in hydroxylamine, NO 265.9
ΔH = 596.1 - 689.3 = -93.2 kJ/mol